## Conformers, computed (gas phase, atoms numbered as in the SMILES, hydrogens last, machine-learned potential, ±0.4 kJ/mol)

### CP(C)[C@@H]1C(=O)OC[C@@H]1[C@@H]1CO1

conformer: shape | ΔE (kJ/mol)
1: C1-P2-C4-C5 41°; C8-C9-C10-C11 32° | 0.00
2: C1-P2-C4-C5 36°; C8-C9-C10-C11 146° | 0.19
3: C1-P2-C4-C5 -60°; C8-C9-C10-C11 145° | 3.20
4: C1-P2-C4-C5 35°; C8-C9-C10-C11 39° | 7.06
5: C1-P2-C4-C5 -176°; C8-C9-C10-C11 -91° | 7.88

### CP(C)[C@@H]1C(=O)OC[C@@H]1CC(=O)O

1: C1-P2-C4-C5 -67°; C8-C9-C10-C11 180°; C9-C10-C11-O12 -8°; C10-C11-O13-H26 180° | 0.00
2: C1-P2-C4-C5 -66°; C8-C9-C10-C11 66°; C9-C10-C11-O12 -3°; C10-C11-O13-H26 180° | 2.45
3: C1-P2-C4-C5 33°; C8-C9-C10-C11 70°; C9-C10-C11-O12 5°; C10-C11-O13-H26 -179° | 4.95
4: C1-P2-C4-C5 -159°; C8-C9-C10-C11 172°; C9-C10-C11-O12 -7°; C10-C11-O13-H26 179° | 5.29
5: C1-P2-C4-C5 -65°; C8-C9-C10-C11 -179°; C9-C10-C11-O12 168°; C10-C11-O13-H26 -179° | 7.85

### CP(C)[C@@H]1C(=O)OC[C@H]1CC(=O)O

1: C1-P2-C4-C5 -166°; C8-C9-C10-C11 -178°; C9-C10-C11-O12 7°; C10-C11-O13-H26 -179° | 0.00
2: C1-P2-C4-C5 -66°; C8-C9-C10-C11 -65°; C9-C10-C11-O12 1°; C10-C11-O13-H26 -180° | 0.56

### CP(C)[C@@H]1C(=O)OC[C@H]1CCO

1: C1-P2-C4-C5 36°; C8-C9-C10-C11 176°; C9-C10-C11-O12 57°; C10-C11-O12-H27 -90° | 0.00
2: C1-P2-C4-C5 -64°; C8-C9-C10-C11 59°; C9-C10-C11-O12 -71°; C10-C11-O12-H27 87° | 6.80
3: C1-P2-C4-C5 -66°; C8-C9-C10-C11 -175°; C9-C10-C11-O12 58°; C10-C11-O12-H27 72° | 7.00
4: C1-P2-C4-C5 -67°; C8-C9-C10-C11 -72°; C9-C10-C11-O12 -60°; C10-C11-O12-H27 -178° | 7.59
5: C1-P2-C4-C5 -60°; C8-C9-C10-C11 -174°; C9-C10-C11-O12 64°; C10-C11-O12-H27 -175° | 7.84

### CP(C)[C@@H]1C(=O)OC[C@@H]1Cc1ccccc1

1: C1-P2-C4-C5 -69°; C8-C9-C10-C11 173°; C9-C10-C11-C12 111° | 0.00
2: C1-P2-C4-C5 -66°; C8-C9-C10-C11 62°; C9-C10-C11-C12 -103° | 0.24
3: C1-P2-C4-C5 -159°; C8-C9-C10-C11 60°; C9-C10-C11-C12 78° | 3.72
4: C1-P2-C4-C5 -126°; C8-C9-C10-C11 -170°; C9-C10-C11-C12 139° | 6.59

### CP(C)[C@@H]1C(=O)OC[C@H]1Cc1ccccc1

1: C1-P2-C4-C5 -67°; C8-C9-C10-C11 178°; C9-C10-C11-C12 73° | 0.00
2: C1-P2-C4-C5 -66°; C8-C9-C10-C11 175°; C9-C10-C11-C12 71° | 2.30
3: C1-P2-C4-C5 -63°; C8-C9-C10-C11 -65°; C9-C10-C11-C12 107° | 2.36
4: C1-P2-C4-C5 -168°; C8-C9-C10-C11 -66°; C9-C10-C11-C12 106° | 3.47
5: C1-P2-C4-C5 38°; C8-C9-C10-C11 65°; C9-C10-C11-C12 89° | 4.58